## Deprotonation enthalpies of CC(C)CC(CN)C(=O)NCC(C)(C)C, computed (isolated molecules, 298.15 K, ±0.03 eV)

ion formed                     atom  deprotonation enthalpy (eV)
CC(C)CC(CN)C(=O)[N-]CC(C)(C)C  N     15.411
CC(C)C[C-](CN)C(=O)NCC(C)(C)C  C     16.130